Computed conformers (isolated molecules, atoms numbered as in the SMILES, hydrogens last, ±0.1 kcal/mol):

O=C(Cc1ccc2cnccc2c1)[C@H]1CCCOCC1:

conformer	shape	ΔE (kcal/mol)
1	O1-C2-C3-C4 -99°; C2-C3-C4-C5 65°; O1-C2-C14-C15 -98°	0.00
2	O1-C2-C3-C4 124°; C2-C3-C4-C5 -61°; O1-C2-C14-C15 -6°	0.49
3	O1-C2-C3-C4 -103°; C2-C3-C4-C5 -120°; O1-C2-C14-C15 -91°	0.52
4	O1-C2-C3-C4 -115°; C2-C3-C4-C5 74°; O1-C2-C14-C15 -50°	0.71
5	O1-C2-C3-C4 20°; C2-C3-C4-C5 -70°; O1-C2-C14-C15 135°	1.16

O=C(Cc1cccc([C@H](O)c2ccnnc2)c1F)C1CCCCC1:

conformer	shape	ΔE (kcal/mol)
1	O1-C2-C3-C4 -4°; C2-C3-C4-C5 -105°; C7-C8-C9-O10 -121°; C8-C9-O10-H31 -66°; C8-C9-C11-C12 -4°; C2 on C19 axial	0.00
2	O1-C2-C3-C4 66°; C2-C3-C4-C5 -71°; C7-C8-C9-O10 -122°; C8-C9-O10-H31 50°; C8-C9-C11-C12 -68°; C2 on C19 axial	1.02
3	O1-C2-C3-C4 -9°; C2-C3-C4-C5 -104°; C7-C8-C9-O10 -120°; C8-C9-O10-H31 -60°; C8-C9-C11-C12 151°; C2 on C19 axial	1.24
4	O1-C2-C3-C4 11°; C2-C3-C4-C5 106°; C7-C8-C9-O10 -118°; C8-C9-O10-H31 -56°; C8-C9-C11-C12 -35°; C2 on C19 axial	2.14
5	O1-C2-C3-C4 3°; C2-C3-C4-C5 -106°; C7-C8-C9-O10 45°; C8-C9-O10-H31 56°; C8-C9-C11-C12 -58°	6.36

O=C(Cc1cccc(NO)c1)[C@H]1CC[C@H]2SC[C@H](Br)[C@@H](C(F)F)[C@H]21:

conformer	shape	ΔE (kcal/mol)
1	O1-C2-C3-C4 -135°; C2-C3-C4-C5 -102°; C7-C8-N9-O10 21°; C8-N9-O10-H31 -125°; O1-C2-C12-C13 -32°; C14 on C15 axial; Br19 on C18 axial; C21 on C20 axial; C12 on C24 equatorial	0.00
2	O1-C2-C3-C4 -121°; C2-C3-C4-C5 -108°; C7-C8-N9-O10 -171°; C8-N9-O10-H31 -108°; O1-C2-C12-C13 -39°	0.89
3	O1-C2-C3-C4 21°; C2-C3-C4-C5 108°; C7-C8-N9-O10 -26°; C8-N9-O10-H31 121°; O1-C2-C12-C13 175°; C14 on C15 equatorial; Br19 on C18 equatorial; C21 on C20 equatorial; C12 on C24 axial	1.19
4	O1-C2-C3-C4 -132°; C2-C3-C4-C5 -122°; C7-C8-N9-O10 -159°; C8-N9-O10-H31 -116°; O1-C2-C12-C13 -124°; C14 on C15 equatorial; Br19 on C18 equatorial; C21 on C20 equatorial; C12 on C24 axial	1.31
5	O1-C2-C3-C4 -128°; C2-C3-C4-C5 77°; C7-C8-N9-O10 161°; C8-N9-O10-H31 125°; O1-C2-C12-C13 -35°	2.06

O=C(Cc1cccc(NO)c1)[C@H]1CC[C@H]2SC[C@H](Br)[C@@H](C(F)F)[C@@H]21:

conformer	shape	ΔE (kcal/mol)
1	O1-C2-C3-C4 110°; C2-C3-C4-C5 -78°; C7-C8-N9-O10 154°; C8-N9-O10-H31 124°; O1-C2-C12-C13 -80°; C14 on C15 equatorial; Br19 on C18 equatorial; C21 on C20 equatorial; C12 on C24 equatorial	0.00
2	O1-C2-C3-C4 114°; C2-C3-C4-C5 -78°; C7-C8-N9-O10 -156°; C8-N9-O10-H31 -125°; O1-C2-C12-C13 -80°; C14 on C15 equatorial; Br19 on C18 equatorial; C21 on C20 equatorial; C12 on C24 equatorial	0.30
3	O1-C2-C3-C4 -111°; C2-C3-C4-C5 -123°; C7-C8-N9-O10 28°; C8-N9-O10-H31 -123°; O1-C2-C12-C13 78°; C14 on C15 equatorial; Br19 on C18 equatorial; C21 on C20 equatorial; C12 on C24 equatorial	1.39
4	O1-C2-C3-C4 5°; C2-C3-C4-C5 112°; C7-C8-N9-O10 158°; C8-N9-O10-H31 118°; O1-C2-C12-C13 -85°; C14 on C15 equatorial; Br19 on C18 equatorial; C21 on C20 equatorial; C12 on C24 equatorial	1.58
5	O1-C2-C3-C4 -1°; C2-C3-C4-C5 -103°; C7-C8-N9-O10 24°; C8-N9-O10-H31 -122°; O1-C2-C12-C13 -82°; C14 on C15 equatorial; Br19 on C18 equatorial; C21 on C20 equatorial; C12 on C24 equatorial	2.08

O=C(Cc1cccc([N+](=O)[O-])c1)n1cccn1:

conformer	shape	ΔE (kcal/mol)
1	O1-C2-C3-C4 -93°; C2-C3-C4-C5 75°; C7-C8-N9-O10 -1°; O1-C2-N13-C14 3°	0.00
2	O1-C2-C3-C4 95°; C2-C3-C4-C5 108°; C7-C8-N9-O10 0°; O1-C2-N13-C14 -3°	0.35
3	O1-C2-C3-C4 -90°; C2-C3-C4-C5 -99°; C7-C8-N9-O10 1°; O1-C2-N13-C14 2°	0.35

O=C(Cc1cccc2c(Br)nnc(/C=N/O)c12)c1nnon1:

conformer	shape	ΔE (kcal/mol)
1	O1-C2-C3-C4 15°; C2-C3-C4-C5 -124°; N12-C13-C14-N15 -133°; C14-N15-O16-H29 -178°; O1-C2-C18-N19 -3°	0.00
2	O1-C2-C3-C4 26°; C2-C3-C4-C5 -79°; N12-C13-C14-N15 147°; C14-N15-O16-H29 173°; O1-C2-C18-N19 161°	0.34
3	O1-C2-C3-C4 -108°; C2-C3-C4-C5 41°; N12-C13-C14-N15 142°; C14-N15-O16-H29 177°; O1-C2-C18-N19 7°	1.93
4	O1-C2-C3-C4 109°; C2-C3-C4-C5 -45°; N12-C13-C14-N15 -144°; C14-N15-O16-H29 -177°; O1-C2-C18-N19 -8°	1.94